**Geometry, computed (isolated molecules, Å, at the energy minimum)**

21
C7H13F
H 0.36 2.04 -1.52
C 0.54 0.98 -1.66
H -1.96 -1.26 -1.39
H -0.90 -0.17 2.69
C -1.57 -0.45 0.56
C 2.07 0.88 0.33
H -0.33 0.54 -2.15
H 2.28 0.39 1.28
C -1.65 -1.60 -0.40
H 1.40 0.87 -2.33
C 0.82 0.31 -0.32
H 1.95 1.95 0.53
H -0.70 -2.12 -0.49
H -2.52 0.03 0.78
H 0.99 -0.76 -0.49
H -2.39 -2.33 -0.05
C -0.36 0.48 0.60
C -0.61 -0.49 1.71
H -0.58 1.51 0.85
H 2.94 0.77 -0.32
F 0.22 -1.58 1.78

Structure: CC(C)[C@H]1[C@@H](C)[C@H]1F

35
C13H15F3N2O2
F -5.14 -1.52 1.17
H -0.31 1.34 -2.90
C -3.90 -1.08 1.13
C 0.27 -2.60 2.75
H 0.53 -0.88 -3.01
C 0.96 -0.27 -2.21
H -1.39 0.23 -0.80
O -3.15 -1.94 1.86
H 0.86 -3.34 3.27
H 2.74 0.90 -0.52
H 0.97 -0.86 -1.30
C -0.20 1.48 0.30
C 2.38 0.20 -2.52
C 2.58 1.33 -1.51
C -1.79 -1.77 1.96
C 0.74 2.58 -0.16
H 1.54 2.76 0.56
H -1.63 -3.61 3.06
H -0.95 1.78 1.04
H 1.29 2.90 -2.24
H 1.95 -1.34 2.24
H 0.16 3.50 -0.27
O 0.67 0.49 0.98
C 1.24 2.08 -1.52
C -1.11 -2.76 2.64
F -3.88 0.16 1.60
H 2.43 0.60 -3.54
C 0.18 1.04 -1.98
F -3.52 -1.05 -0.15
N -0.80 1.04 -0.90
C 0.89 -1.50 2.18
H 3.42 1.98 -1.74
N -1.24 -0.71 1.41
C 0.08 -0.57 1.52
H 3.13 -0.59 -2.44

Structure: FC(F)(F)Oc1cccc(O[C@H]2C[C@H]3CCC[C@H]3N2)n1

35
C13H15F3N2O2
H -2.10 -1.91 0.54
H 0.13 -4.69 0.11
N 0.73 2.17 0.51
H 4.19 3.41 -0.62
C 0.98 3.45 0.33
H 2.31 5.04 -0.21
F -1.42 3.24 1.90
H -1.24 -4.10 1.04
N 0.27 -1.79 1.33
C 2.19 3.98 -0.08
O 1.50 0.00 0.46
C 3.22 3.06 -0.30
C -1.55 -3.95 -1.13
C -0.65 -3.93 0.15
H -1.65 0.44 0.11
H 1.19 -2.02 1.69
F -1.76 3.20 -0.22
C -0.14 -2.51 0.14
C -0.88 -0.29 -0.14
C -1.37 -1.73 -0.26
H -0.01 0.24 1.84
H -2.47 -4.49 -0.94
H 3.76 0.97 -0.29
C 3.00 1.71 -0.12
C 1.72 1.31 0.29
C 0.19 -0.39 0.97
H -1.05 -4.46 -1.95
H -0.40 0.04 -1.06
H 0.61 -2.41 -0.67
H -1.23 -2.16 -2.37
F -2.04 5.02 0.88
H -2.87 -2.29 -1.75
C -1.29 3.94 0.78
C -1.83 -2.46 -1.51
O -0.03 4.36 0.56

Structure: FC(F)(F)Oc1cccc(O[C@H]2C[C@H]3CCC[C@@H]3N2)n1

35
C13H15F3N2O2
H 0.55 0.85 0.95
H -2.64 0.27 1.76
C 3.15 -3.19 0.28
H -1.22 0.46 -2.73
C -3.71 1.93 0.78
N 2.06 -1.09 -0.08
N -0.24 0.57 0.39
C 1.16 -3.08 -1.06
C -1.04 1.03 -1.83
F 4.93 0.40 2.26
C -1.41 1.43 0.44
H -1.14 2.50 0.34
F 3.97 0.87 0.40
H -4.60 1.35 1.00
C -2.47 1.32 1.52
H -2.24 1.86 2.44
F 2.79 0.43 2.14
H 1.09 0.83 -1.25
H -2.47 -0.01 -0.65
C 1.14 -1.71 -0.81
C 0.11 0.41 -1.01
H -3.91 2.95 1.13
O 0.16 -0.99 -1.37
H 0.39 -3.53 -1.67
C 3.02 -1.83 0.44
O 3.99 -1.21 1.21
C 2.18 -3.82 -0.50
C 3.90 0.11 1.48
H 2.23 -4.89 -0.66
H -0.78 2.05 -2.10
C -3.38 1.92 -0.75
H -3.14 2.93 -1.09
C -2.16 1.03 -0.80
H -4.22 1.56 -1.34
H 3.97 -3.72 0.74

Structure: FC(F)(F)Oc1cccc(O[C@H]2C[C@@H]3CCC[C@H]3N2)n1

35
C13H15F3N2O2
C -1.58 1.49 3.40
H -1.60 0.40 3.47
C 0.22 -0.35 -2.07
H -2.07 2.31 0.21
F 1.30 -3.80 -0.29
C 2.49 -3.34 -0.64
H -0.93 -1.41 -0.04
N -2.08 0.22 0.60
H -0.14 3.03 2.98
H 1.17 0.18 0.55
C -0.89 -0.33 0.06
O 2.57 -2.98 -1.94
C -2.55 1.94 2.32
C 0.18 0.20 1.00
C -0.23 1.95 2.84
C -1.83 1.60 1.01
C 1.33 -0.44 -4.17
H -1.80 1.89 4.38
O -0.69 0.23 -1.29
C 2.08 -1.51 -3.70
F 2.82 -2.36 0.19
H 2.84 -2.01 -4.29
N 0.93 -1.37 -1.59
C 1.82 -1.91 -2.40
F 3.37 -4.32 -0.47
H -0.21 1.00 -3.69
H -2.70 3.02 2.39
H -2.89 0.10 0.01
H 0.63 1.48 3.33
H 0.21 2.35 0.74
H 1.49 -0.08 -5.18
C 0.39 0.16 -3.36
H -3.53 1.46 2.37
H 0.19 -0.43 1.89
C -0.31 1.62 1.35

Structure: FC(F)(F)Oc1cccc(O[C@H]2C[C@@H]3CCC[C@@H]3N2)n1